Calculated bonds broken and formed (gas phase, 298.15 K, bond dissociation enthalpies in kJ/mol, ±2 kJ/mol):

NCNS(=O)(=O)CC(N)=O + [H][H] -> N + NCNS(=O)(=O)CC=O; broken N-C in NCNS(=O)(=O)CC(N)=O 426.3, H-H in [H][H] 435.4; formed N-H in N 448.6, C-H in NCNS(=O)(=O)CC=O 374.8; ΔH 861.7 - 823.4 = 38.3 kJ/mol

NCNS(=O)(=O)CC1CC1 + C -> CCS(=O)(=O)NCN + C1CC1; broken C-C in NCNS(=O)(=O)CC1CC1 430.3, C-H in C 438.0; formed C-C in CCS(=O)(=O)NCN 396.7, C-H in C1CC1 454.7; ΔH 868.3 - 851.4 = 16.9 kJ/mol

NCNS(=O)(=O)CF + Cl -> NCCl + NS(=O)(=O)CF; broken C-N in NCNS(=O)(=O)CF 371.4, Cl-H in Cl 431.1; formed C-Cl in NCCl 342.8, N-H in NS(=O)(=O)CF 455.8; ΔH 802.5 - 798.6 = 3.9 kJ/mol

NCS(=O)(=O)NCC(=O)O + [H][H] -> NCS(=O)(=O)NCC=O + O; broken C-O in NCS(=O)(=O)NCC(=O)O 461.7, H-H in [H][H] 435.4; formed C-H in NCS(=O)(=O)NCC=O 379.7, O-H in O 496.4; ΔH 897.1 - 876.1 = 21.0 kJ/mol